## Computed conformers (gas phase, atoms numbered as in the SMILES, hydrogens last, machine-learned potential, ±0.1 kcal/mol)

### FC(F)(F)C[C@@H](S)Cl

{"conformer": "1", "shape": "F1-C2-C5-C6 72°; C2-C5-C6-S7 166°; C5-C6-S7-H12 59°", "delta_e_kcal_per_mol": 0.00}
{"conformer": "2", "shape": "F1-C2-C5-C6 -72°; C2-C5-C6-S7 70°; C5-C6-S7-H12 180°", "delta_e_kcal_per_mol": 0.01}
{"conformer": "3", "shape": "F1-C2-C5-C6 67°; C2-C5-C6-S7 163°; C5-C6-S7-H12 180°", "delta_e_kcal_per_mol": 0.05}
{"conformer": "4", "shape": "F1-C2-C5-C6 44°; C2-C5-C6-S7 63°; C5-C6-S7-H12 51°", "delta_e_kcal_per_mol": 0.18}
{"conformer": "5", "shape": "F1-C2-C5-C6 176°; C2-C5-C6-S7 80°; C5-C6-S7-H12 -63°", "delta_e_kcal_per_mol": 0.52}

### FC(F)(F)O[C@@H](Cl)C[C@@H]1CO1

{"conformer": "1", "shape": "F1-C2-O5-C6 64°; C2-O5-C6-Cl7 95°; O5-C6-C8-C9 67°; C6-C8-C9-C10 138°", "delta_e_kcal_per_mol": 0.00}
{"conformer": "2", "shape": "F1-C2-O5-C6 -57°; C2-O5-C6-Cl7 96°; O5-C6-C8-C9 66°; C6-C8-C9-C10 -94°", "delta_e_kcal_per_mol": 1.13}
{"conformer": "3", "shape": "F1-C2-O5-C6 -58°; C2-O5-C6-Cl7 94°; O5-C6-C8-C9 -58°; C6-C8-C9-C10 -98°", "delta_e_kcal_per_mol": 1.29}
{"conformer": "4", "shape": "F1-C2-O5-C6 -57°; C2-O5-C6-Cl7 94°; O5-C6-C8-C9 179°; C6-C8-C9-C10 -86°", "delta_e_kcal_per_mol": 1.34}
{"conformer": "5", "shape": "F1-C2-O5-C6 -179°; C2-O5-C6-Cl7 92°; O5-C6-C8-C9 -55°; C6-C8-C9-C10 156°", "delta_e_kcal_per_mol": 2.21}

### FC(F)(F)O[C@@H](Cl)C[SiH3]

{"conformer": "1", "shape": "F1-C2-O5-C6 63°; C2-O5-C6-Cl7 93°; O5-C6-C8-Si9 -178°", "delta_e_kcal_per_mol": 0.00}
{"conformer": "2", "shape": "F1-C2-O5-C6 -178°; C2-O5-C6-Cl7 92°; O5-C6-C8-Si9 61°", "delta_e_kcal_per_mol": 0.06}
{"conformer": "3", "shape": "F1-C2-O5-C6 63°; C2-O5-C6-Cl7 93°; O5-C6-C8-Si9 -58°", "delta_e_kcal_per_mol": 0.55}

### FC(F)(F)O[C@@H](Cl)Cc1ccccc1

{"conformer": "1", "shape": "F1-C2-O5-C6 62°; C2-O5-C6-Cl7 97°; O5-C6-C8-C9 67°; C6-C8-C9-C10 87°", "delta_e_kcal_per_mol": 0.00}
{"conformer": "2", "shape": "F1-C2-O5-C6 -60°; C2-O5-C6-Cl7 93°; O5-C6-C8-C9 66°; C6-C8-C9-C10 88°", "delta_e_kcal_per_mol": 0.02}
{"conformer": "3", "shape": "F1-C2-O5-C6 -178°; C2-O5-C6-Cl7 96°; O5-C6-C8-C9 176°; C6-C8-C9-C10 -76°", "delta_e_kcal_per_mol": 0.57}
{"conformer": "4", "shape": "F1-C2-O5-C6 63°; C2-O5-C6-Cl7 93°; O5-C6-C8-C9 -59°; C6-C8-C9-C10 -96°", "delta_e_kcal_per_mol": 1.24}

### FC(F)(F)OC[C@@H](Cl)Br

{"conformer": "1", "shape": "F1-C2-O5-C6 64°; C2-O5-C6-C7 97°; O5-C6-C7-Cl8 60°", "delta_e_kcal_per_mol": 0.00}
{"conformer": "2", "shape": "F1-C2-O5-C6 61°; C2-O5-C6-C7 -173°; O5-C6-C7-Cl8 66°", "delta_e_kcal_per_mol": 0.08}
{"conformer": "3", "shape": "F1-C2-O5-C6 63°; C2-O5-C6-C7 -167°; O5-C6-C7-Cl8 65°", "delta_e_kcal_per_mol": 0.08}
{"conformer": "4", "shape": "F1-C2-O5-C6 55°; C2-O5-C6-C7 -98°; O5-C6-C7-Cl8 178°", "delta_e_kcal_per_mol": 0.24}
{"conformer": "5", "shape": "F1-C2-O5-C6 -179°; C2-O5-C6-C7 179°; O5-C6-C7-Cl8 -62°", "delta_e_kcal_per_mol": 1.28}

### FC(F)(F)OC[C@@H](Cl)C(F)(F)F

{"conformer": "1", "shape": "F1-C2-O5-C6 61°; C2-O5-C6-C7 -175°; O5-C6-C7-Cl8 68°; C6-C7-C9-F10 -179°", "delta_e_kcal_per_mol": 0.00}
{"conformer": "2", "shape": "F1-C2-O5-C6 -177°; C2-O5-C6-C7 98°; O5-C6-C7-Cl8 64°; C6-C7-C9-F10 -179°", "delta_e_kcal_per_mol": 0.40}
{"conformer": "3", "shape": "F1-C2-O5-C6 177°; C2-O5-C6-C7 -97°; O5-C6-C7-Cl8 174°; C6-C7-C9-F10 -175°", "delta_e_kcal_per_mol": 0.68}
{"conformer": "4", "shape": "F1-C2-O5-C6 -165°; C2-O5-C6-C7 -79°; O5-C6-C7-Cl8 96°; C6-C7-C9-F10 -56°", "delta_e_kcal_per_mol": 2.64}